Conformers (calculated, isolated molecules, atoms numbered as in the SMILES, hydrogens last, ±0.1 kcal/mol)

**c1nc(/N=N/[C@@H]2CC[C@@H]3CNCC[C@@H]32)n[nH]1**

conformer  shape                                                                      energy above the lowest (kcal/mol)
1          N2-C3-N4-N5 3°; N4-N5-C6-C7 -118°; C8 on C9 axial; C6 on C14 equatorial    0.00
2          N2-C3-N4-N5 151°; N4-N5-C6-C7 -122°; C8 on C9 axial; C6 on C14 equatorial  1.02
3          N2-C3-N4-N5 -2°; N4-N5-C6-C7 -11°; C8 on C9 axial; C6 on C14 equatorial    1.18
4          N2-C3-N4-N5 10°; N4-N5-C6-C7 -133°; C8 on C9 equatorial; C6 on C14 axial   1.26
5          N2-C3-N4-N5 153°; N4-N5-C6-C7 -133°; C8 on C9 equatorial; C6 on C14 axial  2.49

**c1nc(/N=N/[C@@H]2CC[C@@H]3CNCC[C@H]32)n[nH]1**

conformer  shape                              energy above the lowest (kcal/mol)
1          N2-C3-N4-N5 3°; N4-N5-C6-C7 -126°  0.00
2          N2-C3-N4-N5 1°; N4-N5-C6-C7 -125°  0.02
3          N2-C3-N4-N5 0°; N4-N5-C6-C7 -127°  0.10